Computed proton affinities (gas phase, 298.15 K, from a machine-learned potential, ±0.02 eV)

Brc1ccon1

ion formed: atom | proton affinity (eV)
- Brc1cco[nH+]1: N | 8.641

N#Cc1ccc(CN)nn1

- N#Cc1ccc(CN)[nH+]n1: N | 9.487
- N#Cc1ccc(C[NH3+])nn1: N | 9.310
- N#Cc1ccc(CN)n[nH+]1: N | 9.149
- [NH+]#Cc1ccc(CN)nn1: N | 8.232

CSCC(C)NC(C)=O

- CSCC(C)NC(C)=[OH+]: O | 9.461
- C[SH+]CC(C)NC(C)=O: S | 8.924

C=CCC=CNC(O)C=C

- C=CCC=C[NH2+]C(O)C=C: N | 9.563